Molecules relaxed and distorted, computed positions (Å). Atoms in the order of the SMILES, hydrogens last

## CP(C)[C@@H](O)/C=C\C(=O)CCl

6.253 eV higher:
atom  x (Å)   y (Å)   z (Å)
C1    0.442   1.951   1.033
P2    0.682   1.807   -0.991
C3    2.719   2.191   -0.817
C4    0.705   -0.053  -1.192
O5    1.655   -0.681  -0.456
C6    -0.697  -0.278  -1.251
C7    -1.395  -1.209  -0.582
C8    -1.243  -1.726  0.894
O9    -0.289  -1.208  1.480
C10   -2.386  -2.442  1.438
Cl11  -3.627  -1.462  1.492
H12   0.323   2.980   1.029
H13   -0.762  1.730   1.020
H14   0.968   1.076   1.478
H15   2.683   3.173   -0.655
H16   3.012   2.007   -1.855
H17   3.060   1.241   -0.375
H18   1.291   -0.230  -2.260
H19   1.150   -0.905  0.475
H20   -1.098  -0.149  -2.185
H21   -2.604  -1.360  -0.983
H22   -2.493  -3.296  1.015
H23   -1.785  -2.856  2.469

Relaxed:
atom  x (Å)   y (Å)   z (Å)
C1    0.277   1.871   0.790
P2    0.700   1.839   -0.995
C3    2.507   2.127   -0.885
C4    0.772   -0.032  -1.259
O5    1.614   -0.739  -0.395
C6    -0.639  -0.498  -1.376
C7    -1.454  -1.151  -0.524
C8    -1.176  -1.607  0.844
O9    -0.174  -1.350  1.494
C10   -2.243  -2.468  1.491
Cl11  -3.787  -1.586  1.586
H12   0.374   2.897   1.143
H13   -0.758  1.563   0.934
H14   0.930   1.230   1.379
H15   2.679   3.147   -0.544
H16   2.955   2.021   -1.873
H17   2.975   1.423   -0.199
H18   1.215   -0.122  -2.256
H19   1.132   -0.896  0.433
H20   -1.089  -0.217  -2.323
H21   -2.458  -1.362  -0.869
H22   -2.419  -3.367  0.904
H23   -1.934  -2.720  2.499

## CSN1CCN=N1

Relaxed:
atom  x (Å)   y (Å)   z (Å)
C1    -0.001  2.673   -0.174
S2    -1.217  1.352   -0.176
N3    -0.195  0.008   -0.286
C4    -0.183  -0.987  0.794
C5    0.398   -2.169  0.042
N6    0.069   -1.878  -1.378
N7    -0.248  -0.687  -1.510
H8    0.549   2.682   -1.110
H9    -0.566  3.600   -0.076
H10   0.677   2.573   0.669
H11   0.438   -0.642  1.614
H12   -1.195  -1.180  1.158
H13   1.486   -2.210  0.112
H14   -0.011  -3.135  0.318

0.541 eV higher:
atom  x (Å)   y (Å)   z (Å)
C1    -0.001  2.673   -0.174
S2    -1.217  1.352   -0.176
N3    -0.195  0.008   -0.286
C4    -0.183  -0.987  0.794
C5    0.398   -2.169  0.042
N6    0.069   -1.878  -1.378
N7    -0.248  -0.687  -1.510
H8    0.549   2.682   -1.110
H9    -0.566  3.600   -0.076
H10   0.677   2.573   0.669
H11   0.438   -0.642  1.614
H12   -1.195  -1.180  1.158
H13   1.486   -2.210  0.112
H14   -0.093  -3.329  0.372

## CC(=O)C=C=CCC(F)(F)F

Relaxed:
atom  x (Å)   y (Å)   z (Å)
C1    0.356   -2.119  1.168
C2    -0.321  -2.609  -0.082
O3    -0.754  -3.737  -0.191
C4    -0.461  -1.662  -1.223
C5    -0.017  -0.429  -1.182
C6    0.421   0.799   -1.113
C7    -0.417  1.936   -0.601
C8    0.120   2.477   0.701
F9    1.388   2.887   0.580
F10   0.091   1.559   1.673
F11   -0.599  3.523   1.119
H12   -0.174  -1.257  1.572
H13   0.377   -2.921  1.898
H14   1.371   -1.794  0.942
H15   -0.953  -2.054  -2.104
H16   1.436   1.017   -1.423
H17   -1.443  1.621   -0.427
H18   -0.420  2.765   -1.309

0.362 eV higher:
atom  x (Å)   y (Å)   z (Å)
C1    0.377   -2.122  1.171
C2    -0.329  -2.569  -0.075
O3    -0.733  -3.759  -0.159
C4    -0.450  -1.687  -1.220
C5    -0.048  -0.438  -1.167
C6    0.402   0.825   -1.083
C7    -0.417  1.966   -0.582
C8    0.125   2.429   0.694
F9    1.369   2.892   0.587
F10   0.102   1.555   1.658
F11   -0.605  3.538   1.091
H12   -0.183  -1.272  1.533
H13   0.372   -2.941  1.924
H14   1.378   -1.808  0.923
H15   -0.965  -2.074  -2.104
H16   1.432   0.998   -1.427
H17   -1.458  1.620   -0.424
H18   -0.434  2.799   -1.323